# Calculated reaction thermochemistry (gas phase, 298.15 K, ±3 kJ/mol)

reaction: reaction enthalpy (kJ/mol)
CC(OO)c1ccc(C(F)(F)F)cc1 + ClCl = CC(OO)c1ccc(C(F)(F)F)cc1Cl + Cl: -119
CC(OO)c1ccc(C(F)(F)F)cc1 + O[N+](=O)[O-] = CC(OO)c1ccc(C(F)(F)F)c([N+](=O)[O-])c1 + O: -92
CC(OO)c1ccc(Cl)cc1 + ClCl = OOC(CCl)c1ccc(Cl)cc1 + Cl: -109
CC(OO)c1ccc(Cl)cc1 + [H][H] = CC(O)c1ccc(Cl)cc1 + O: -315
CC(OO)c1cccs1 + ClCl = CC(Cl)(OO)c1cccs1 + Cl: -130
CC(OO)c1cccs1 + CSC = CC(O)c1cccs1 + CS(C)=O: -184